**Conformers (computed, gas phase, atoms numbered as in the SMILES, hydrogens last, ±0.4 kJ/mol)**

O=C(Nc1cccc(B(O)O)c1)N[C@@]12CCCS[C@H]1CCC2:

| conformer | shape | relative energy (kJ/mol) |
| --- | --- | --- |
| 1 | O1-C2-N3-C4 -173°; C2-N3-C4-C5 -54°; C7-C8-B9-O10 1°; C8-B9-O10-H27 0°; C8-B9-O11-H28 180°; N13 on C14 axial; C22 on C14 equatorial; C20 on C19 equatorial | 0.00 |
| 2 | O1-C2-N3-C4 -178°; C2-N3-C4-C5 136°; C7-C8-B9-O10 -177°; C8-B9-O10-H27 180°; C8-B9-O11-H28 -179°; N13 on C14 axial; C22 on C14 equatorial; C20 on C19 equatorial | 5.76 |
| 3 | O1-C2-N3-C4 5°; C2-N3-C4-C5 -16°; C7-C8-B9-O10 -179°; C8-B9-O10-H27 -180°; C8-B9-O11-H28 180°; N13 on C14 axial; C22 on C14 equatorial; C20 on C19 equatorial | 8.74 |
| 4 | O1-C2-N3-C4 158°; C2-N3-C4-C5 143°; C7-C8-B9-O10 24°; C8-B9-O10-H27 5°; C8-B9-O11-H28 5°; N13 on C14 axial; C22 on C14 equatorial; C20 on C19 equatorial | 12.33 |
| 5 | O1-C2-N3-C4 3°; C2-N3-C4-C5 159°; C7-C8-B9-O10 -2°; C8-B9-O10-H27 180°; C8-B9-O11-H28 179°; N13 on C14 axial; C22 on C14 equatorial; C20 on C19 equatorial | 12.79 |

O=C(Nc1cccc(B(O)O)c1)N[C@@H]1CCCCCO1:

| conformer | shape | relative energy (kJ/mol) |
| --- | --- | --- |
| 1 | O1-C2-N3-C4 2°; C2-N3-C4-C5 -13°; C7-C8-B9-O10 -179°; C8-B9-O10-H25 180°; C8-B9-O11-H26 180° | 0.00 |
| 2 | O1-C2-N3-C4 3°; C2-N3-C4-C5 -16°; C7-C8-B9-O10 149°; C8-B9-O10-H25 -7°; C8-B9-O11-H26 -5° | 2.71 |
| 3 | O1-C2-N3-C4 -175°; C2-N3-C4-C5 134°; C7-C8-B9-O10 -154°; C8-B9-O10-H25 4°; C8-B9-O11-H26 5° | 3.34 |
| 4 | O1-C2-N3-C4 -163°; C2-N3-C4-C5 40°; C7-C8-B9-O10 -149°; C8-B9-O10-H25 6°; C8-B9-O11-H26 5° | 3.68 |
| 5 | O1-C2-N3-C4 -4°; C2-N3-C4-C5 -157°; C7-C8-B9-O10 2°; C8-B9-O10-H25 -180°; C8-B9-O11-H26 -179° | 5.73 |